Computed bond lengths and angles (isolated molecules, atoms numbered as in the SMILES, hydrogens last)

O=C(/C=C\[C@H](O)C1CCC1)[C@@H]1CO1

| bond | length (Å) |
| --- | --- |
| O1=C2 | 1.221 |
| C2-C3 | 1.474 |
| C3=C4 | 1.342 |
| C4-C5 | 1.511 |
| C5-O6 | 1.418 |
| C5-C7 | 1.512 |
| C7-C8 | 1.543 |
| C8-C9 | 1.544 |
| C9-C10 | 1.545 |
| C2-C11 | 1.496 |
| C11-C12 | 1.469 |
| C12-O13 | 1.421 |
| C10-C7 | 1.548 |
| O13-C11 | 1.427 |

| angle | value (degrees) |
| --- | --- |
| O1-C2-C3 | 124.1 |
| O1-C2-C11 | 118.4 |
| C3-C2-C11 | 117.5 |
| C2-C3-C4 | 123.5 |
| C3-C4-C5 | 126.1 |
| C4-C5-O6 | 110.6 |
| C4-C5-C7 | 110.5 |
| O6-C5-C7 | 108.5 |
| C5-C7-C8 | 118.8 |
| C5-C7-C10 | 118.8 |
| C8-C7-C10 | 88.4 |
| C7-C8-C9 | 88.2 |
| C8-C9-C10 | 88.4 |
| C9-C10-C7 | 88.0 |

C/N=C(\CCc1ccccc1)P(C)C

| bond | length (Å) |
| --- | --- |
| C1-N2 | 1.453 |
| N2=C3 | 1.276 |
| C3-C4 | 1.514 |
| C4-C5 | 1.542 |
| C5-C6 | 1.503 |
| C6:C7 | 1.394 |
| C7:C8 | 1.391 |
| C8:C9 | 1.391 |
| C9:C10 | 1.391 |
| C10:C11 | 1.390 |
| C3-P12 | 1.844 |
| P12-C13 | 1.843 |
| P12-C14 | 1.825 |
| C11:C6 | 1.395 |

| angle | value (degrees) |
| --- | --- |
| C1-N2-C3 | 121.8 |
| N2-C3-C4 | 127.6 |
| N2-C3-P12 | 117.7 |
| C4-C3-P12 | 114.4 |
| C3-C4-C5 | 111.6 |
| C4-C5-C6 | 112.3 |
| C5-C6-C7 | 120.7 |
| C5-C6-C11 | 120.5 |
| C7-C6-C11 | 118.7 |
| C6-C7-C8 | 120.7 |
| C7-C8-C9 | 120.1 |
| C8-C9-C10 | 119.6 |
| C9-C10-C11 | 120.0 |
| C10-C11-C6 | 120.9 |